Calculated proton affinities of CC(=O)Nc1cccc(N(C)C)n1 (isolated molecules, 298.15 K, ±2 kJ/mol):

| ion formed | atom | proton affinity (kJ/mol) |
| --- | --- | --- |
| CC(=O)Nc1cccc(N(C)C)[nH+]1 | N | 999.0 |
| CC(=O)Nc1cccc([NH+](C)C)n1 | N | 936.0 |
| CC(=[OH+])Nc1cccc(N(C)C)n1 | O | 905.3 |